One bond to hydrogen stretched or pressed: computed positions (Å) and forces (eV/Å, ±0.009); atoms in the order of the SMILES, hydrogens last

molecule	bond	relaxed length (Å)	length (Å)	force on H, away from its neighbour (eV/Å)	energy above the relaxed shape (eV)
CS(=O)(=O)CO[SiH2]O	C5–H12	1.094	1.312	-3.809	0.511

## CS(=O)(=O)CO[SiH2]O

atom	x (Å)	y (Å)	z (Å)	Fx (eV/Å)	Fy (eV/Å)	Fz (eV/Å)
C1	-1.854	-0.234	-1.000	-0.011	-0.012	-0.048
S2	-0.911	1.045	-0.243	0.196	0.246	0.161
O3	-1.310	2.317	-0.766	-0.012	-0.083	0.000
O4	-0.927	0.820	1.182	-0.029	-0.023	-0.037
C5	0.765	0.731	-0.807	1.810	2.188	1.480
O6	1.195	-0.539	-0.450	-0.041	0.344	-0.075
Si7	1.718	-0.955	1.069	0.017	-0.008	0.080
O8	0.519	-1.487	2.022	0.024	-0.012	-0.021
H9	-1.832	-0.099	-2.078	0.004	-0.003	0.003
H10	-1.439	-1.193	-0.707	0.007	-0.016	0.006
H11	-2.868	-0.120	-0.624	0.011	0.007	0.007
H12	1.463	1.700	-0.263	-2.091	-2.766	-1.578
H13	0.766	0.840	-1.890	0.145	0.126	0.038
H14	2.376	0.251	1.606	0.001	-0.001	-0.016
H15	2.631	-2.081	0.878	-0.005	-0.006	-0.008
H16	-0.177	-0.838	2.163	-0.022	0.018	0.006